Reaction thermochemistry (computed, isolated molecules, 298.15 K, machine-learned potential, ±3 kJ/mol)

reaction	type	ΔH (kJ/mol)	ΔG (kJ/mol)
C(CC1CC1)=NCc1ccccc1 + methane (C) -> methylcyclopropane (CC1CC1) + CC=NCc1ccccc1	exchange of groups with methane	10	0
C(CC1CC1)=NCc1ccccc1 + chlorine (ClCl) -> Clc1ccc(CN=CCC2CC2)cc1 + hydrogen chloride (Cl)	chlorination of the aromatic ring	-123	-121
C(CCc1ccccc1)=NCC1CC1 + hydrogen ([H][H]) -> c1ccc(CCCNCC2CC2)cc1	hydrogenation of the C=N bond	-80	-43
C(CCc1ccccc1)=NCC1CC1 + methane (C) -> CC=NCC1CC1 + ethylbenzene (CCc1ccccc1)	exchange of groups with methane	12	-2
C(CCc1ccccc1)=NCCc1ccccc1 + chlorine (ClCl) -> Clc1cccc(CCN=CCCc2ccccc2)c1 + hydrogen chloride (Cl)	chlorination of the aromatic ring	-119	-119
C(CCc1ccccc1)=NCCc1ccccc1 + hydrogen ([H][H]) -> c1ccc(CCCNCCc2ccccc2)cc1	hydrogenation of the C=N bond	-69	-35